**Heats of reaction, calculated (isolated molecules, 298.15 K, ±3 kJ/mol)**

{"reaction": "CCOC1CC1C=O + NO → CCOC1CC1C=NO + O", "reaction_enthalpy_kj_per_mol": -44.8, "gibbs_energy_of_reaction_kj_per_mol": -38.7}
{"reaction": "CCOC1CC1C=O + ClCl → CCOC1CC1(Cl)C=O + Cl", "reaction_enthalpy_kj_per_mol": -114.0, "gibbs_energy_of_reaction_kj_per_mol": -110.5}
{"reaction": "CCOC1CC1N + [H][H] → CCOC(C)CN", "reaction_enthalpy_kj_per_mol": -160.3, "gibbs_energy_of_reaction_kj_per_mol": -127.6}
{"reaction": "CCOC1CC1N + ClCl → CC(Cl)OC1CC1N + Cl", "reaction_enthalpy_kj_per_mol": -144.9, "gibbs_energy_of_reaction_kj_per_mol": -141.0}
{"reaction": "CCOC1CC1OCC + [H][H] → CCOCCCOCC", "reaction_enthalpy_kj_per_mol": -148.6, "gibbs_energy_of_reaction_kj_per_mol": -116.5}
{"reaction": "CCOC1CC1OCC + C → CC + CCOC1CC1OC", "reaction_enthalpy_kj_per_mol": 25.2, "gibbs_energy_of_reaction_kj_per_mol": 20.2}
{"reaction": "CCOC1CCC(O)N1 → CCOC1CCC(=O)N1 + [H][H]", "reaction_enthalpy_kj_per_mol": 3.0, "gibbs_energy_of_reaction_kj_per_mol": -34.5}
{"reaction": "CCOC1CCC(O)N1 + C → CC + COC1CCC(O)N1", "reaction_enthalpy_kj_per_mol": 24.3, "gibbs_energy_of_reaction_kj_per_mol": 21.0}
{"reaction": "CCOC1CCC1 + [H][H] → CCCCOCC", "reaction_enthalpy_kj_per_mol": -133.3, "gibbs_energy_of_reaction_kj_per_mol": -104.5}
{"reaction": "CCOC1CCC1 + ClCl → CC(Cl)OC1CCC1 + Cl", "reaction_enthalpy_kj_per_mol": -146.5, "gibbs_energy_of_reaction_kj_per_mol": -142.8}
{"reaction": "CCOC1CCCC1C + ClCl → CC(Cl)OC1CCCC1C + Cl", "reaction_enthalpy_kj_per_mol": -147.6, "gibbs_energy_of_reaction_kj_per_mol": -142.9}
{"reaction": "CCOC1CCCC1C + C → CC + COC1CCCC1C", "reaction_enthalpy_kj_per_mol": 24.7, "gibbs_energy_of_reaction_kj_per_mol": 21.3}
{"reaction": "CCOC1CCCCC1 + ClCl → CCOC1CCCCC1Cl + Cl", "reaction_enthalpy_kj_per_mol": -130.9, "gibbs_energy_of_reaction_kj_per_mol": -127.8}
{"reaction": "CCOC1CCCCC1 + C → CC + COC1CCCCC1", "reaction_enthalpy_kj_per_mol": 24.3, "gibbs_energy_of_reaction_kj_per_mol": 20.8}